Conformers (calculated, isolated molecules, atoms numbered as in the SMILES, hydrogens last, ±0.004 eV)

**COC(=O)[C@@H]1CCC[C@H]2CCCc3cnnnc3[C@@H]21**

conformer,shape,energy above the lowest (eV)
1,C1-O2-C3-O4 5°; O2-C3-C5-C6 -85°; C3 on C5 axial; C10 on C9 equatorial; C18 on C19 equatorial,0.000
2,C1-O2-C3-O4 -8°; O2-C3-C5-C6 102°; C3 on C5 axial; C10 on C9 equatorial; C18 on C19 equatorial,0.078

**c1nnc2c(n1)OC[C@@H]1NCC[C@@H]21**

conformer,shape,energy above the lowest (eV)
1,differs in other angles,0.000
2,differs in other angles,0.060

**c1nnc2c(n1)OC[C@@H]1NCC[C@H]21**

conformer,shape,energy above the lowest (eV)
1,differs in other angles,0.000
2,differs in other angles,0.012
3,differs in other angles,0.033
4,differs in other angles,0.079